Isomers, computed (gas phase, 298.15 K):

**C8H14 (±0.4 kcal/mol)**

isomer,ΔH relative to the lowest isomer listed (kcal/mol)
C=C(C(C)C)C1CC1,23.7
CC(C)[C@@H]1C=CCC1,1.7
CC(C)C1=CCCC1,0.0

**C5H8FN (±0.17 kcal/mol)**

isomer,ΔH relative to the lowest isomer listed (kcal/mol)
C=CC/C(F)=N\C,2.5
C=CC/C(F)=N/C,0.0

**C19H27N3OS (±0.3 kcal/mol)**

isomer,ΔH relative to the lowest isomer listed (kcal/mol)
CC[C@@]12C[C@@H](NC)[C@H](OCc3nc4ccccc4s3)[C@H]1CCCN2,4.2
CC[C@@]12C[C@H](NC)[C@@H](OCc3nc4ccccc4s3)[C@@H]1CCCN2,1.7
CC[C@@]12C[C@@H](NC)[C@H](OCc3nc4ccccc4s3)[C@@H]1CCCN2,1.0
CC[C@@]12C[C@@H](NC)[C@@H](OCc3nc4ccccc4s3)[C@@H]1CCCN2,0.0

**C7H8N2O2 (±0.2 kcal/mol)**

isomer,ΔH relative to the lowest isomer listed (kcal/mol)
N[C@@H]1NC(=O)[C@H]1c1ccco1,0.9
N[C@@H]1NC(=O)[C@@H]1c1ccco1,0.0

**C12H19BrClF3N2O2S (±0.3 kcal/mol)**

isomer,ΔH relative to the lowest isomer listed (kcal/mol)
NS(=O)(=O)[C@@]1(C(F)(F)F)CCNC[C@H](C[C@@H]2[C@H](Cl)C[C@@H]2Br)C1,3.1
NS(=O)(=O)[C@@]1(C(F)(F)F)CCNC[C@@H](C[C@H]2[C@H](Cl)C[C@H]2Br)C1,1.2
NS(=O)(=O)[C@@]1(C(F)(F)F)CCNC[C@H](C[C@@H]2[C@H](Br)C[C@@H]2Cl)C1,0.7
NS(=O)(=O)[C@@]1(C(F)(F)F)CCNC[C@H](C[C@@H]2[C@H](Cl)C[C@H]2Br)C1,0.0

**C19H29NOS (±0.3 kcal/mol)**

isomer,ΔH relative to the lowest isomer listed (kcal/mol)
C[C@@H](c1cccc2c1CCCS2)[C@@H]1CCCCCN(CO)C1,0.2
C[C@@H](c1cccc2c1CCCS2)[C@H]1CCCCCN(CO)C1,0.0